Computed electron affinities of radicals (gas phase, 298.15 K, from a machine-learned potential, ±2 kJ/mol)

radical	anion	electron affinity (kJ/mol)
[C]#CC=CCC1CO1	[C-]#CC=CCC1CO1	314
[O]Cc1ccc(Cl)s1	[O-]Cc1ccc(Cl)s1	243
[CH2]C(=O)NCC(=O)NCc1ccccc1	[CH2-]C(=O)NCC(=O)NCc1ccccc1	214
CC(=O)[N]CC(=O)NCc1ccccc1	CC(=O)[N-]CC(=O)NCc1ccccc1	320
CC(=O)N[CH]C(=O)NCc1ccccc1	CC(=O)N[CH-]C(=O)NCc1ccccc1	158
CC(=O)NCC(=O)[N]Cc1ccccc1	CC(=O)NCC(=O)[N-]Cc1ccccc1	329
[C]#CCC(=O)c1cccc(C=C)c1	[C-]#CCC(=O)c1cccc(C=C)c1	329
C#C[CH]C(=O)c1cccc(C=C)c1	C#C[CH-]C(=O)c1cccc(C=C)c1	229